Geometry and vibrations, computed (isolated molecules, Å, at the energy minimum)

OC(O)COc1ccccc1, C8H10O3

21
OC(O)COc1ccccc1 C8H10O3
O -0.5385 -0.4690 0.4227
H -3.6916 0.3641 0.8483
H -3.8173 -1.9667 0.7314
C 3.0152 -0.5213 -0.2246
C 2.0915 1.3627 -1.3864
H -1.6722 -0.9447 2.2310
H -1.5434 1.3350 0.4638
O -3.1542 -1.5187 0.2012
H 4.1728 0.8449 -1.4184
C 0.8178 1.0435 -0.9156
C 0.6571 -0.0667 -0.0937
C -2.8401 -0.3192 0.8606
H 1.6028 -1.7135 0.8836
H 3.8628 -1.1348 0.0461
O -2.5399 -0.5264 2.2074
H 2.2125 2.2258 -2.0257
H -0.0236 1.6569 -1.1978
H -1.8814 0.3010 -0.9550
C 1.7577 -0.8516 0.2506
C 3.1912 0.5906 -1.0468
C -1.6793 0.3082 0.1173

Vibrational wavenumbers, cm⁻¹: 42, 52, 125, 146, 219, 238, 323, 402, 419, 432, 447, 513, 538, 584, 622, 702, 710, 764, 830, 865, 898, 905, 974, 981, 998, 1015, 1046, 1082, 1105, 1117, 1146, 1171, 1195, 1249, 1279, 1287, 1328, 1335, 1360, 1413, 1425, 1488, 1496, 1508, 1537, 1639, 1654, 3033, 3059, 3093, 3185, 3192, 3205, 3212, 3221, 3787, 3838
Zero-point energy: 107.8 kcal/mol
Entropy at 298.15 K (vibrations below 60 cm^-1 counted as 60): 415.2 J/(mol K)
Rotational constants (GHz): 3.185, 0.526, 0.491

OC(O)Cc1ccccc1, C8H10O2

20
OC(O)Cc1ccccc1 C8H10O2
H -0.5321 0.7119 3.7380
H 1.7907 -0.0627 -1.6058
C 0.6063 -0.3771 2.2764
O 0.2251 -2.0438 -1.6663
O -1.4996 -0.5272 -1.9846
C -0.2669 0.6233 2.6941
H -0.8489 2.0908 -0.3042
C -0.1345 -0.7773 -2.1652
C -0.4448 1.3941 0.4193
H -1.4666 2.2932 2.0786
H 0.0166 -0.7350 -3.2449
H 0.6179 1.2023 -1.9795
C 0.4281 0.3939 -0.0105
H -0.3894 -2.6793 -2.0411
C 0.9485 -0.4924 0.9349
H -1.6503 -0.4266 -1.0378
C -0.7921 1.5099 1.7627
C 0.7554 0.2485 -1.4712
H 1.0203 -1.0684 2.9968
H 1.6162 -1.2780 0.6103

Vibrational wavenumbers, cm⁻¹: 47, 95, 102, 246, 294, 330, 400, 414, 419, 482, 502, 564, 629, 689, 715, 766, 824, 863, 912, 925, 938, 990, 1007, 1019, 1051, 1061, 1098, 1110, 1173, 1201, 1209, 1234, 1239, 1312, 1340, 1365, 1378, 1419, 1467, 1484, 1489, 1534, 1631, 1654, 3057, 3070, 3118, 3172, 3183, 3192, 3200, 3209, 3770, 3834
Zero-point energy: 105.0 kcal/mol
Entropy at 298.15 K (vibrations below 60 cm^-1 counted as 60): 391.8 J/(mol K)
Rotational constants (GHz): 2.667, 0.913, 0.802

O[C@H](S)CC1CCC1, C6H12OS

20
O[C@H](S)CC1CCC1 C6H12OS
H -0.3712 0.3712 3.3900
C 1.2228 0.7296 -0.7618
C 0.3659 -0.4424 -0.2275
H -1.5934 0.4003 -0.4441
H -0.4832 1.6262 1.3943
H 0.9371 -1.0101 0.5068
C -1.0202 -0.1486 0.3050
S -2.6367 1.1677 2.1519
H 1.8679 0.1965 -2.8699
C 0.4911 -1.1000 -1.6196
H 0.6075 -2.1806 -1.6667
H 2.6448 -0.7224 -1.5682
C -0.9838 0.6699 1.5793
C 1.7310 -0.2154 -1.8731
H -1.5507 -1.0819 0.5126
H -3.1459 -0.0702 2.1733
H 0.5871 1.5148 -1.1759
O -0.2851 -0.0807 2.5473
H -0.3399 -0.8015 -2.2605
H 1.9550 1.1776 -0.0932

Vibrational wavenumbers, cm⁻¹: 60, 80, 115, 180, 235, 283, 310, 344, 417, 420, 475, 625, 717, 771, 796, 867, 909, 914, 938, 961, 985, 1004, 1068, 1099, 1134, 1157, 1202, 1220, 1257, 1260, 1266, 1273, 1291, 1305, 1327, 1345, 1393, 1420, 1475, 1484, 1491, 1518, 2697, 3014, 3033, 3044, 3051, 3069, 3075, 3092, 3112, 3115, 3132, 3831
Zero-point energy: 108.2 kcal/mol
Entropy at 298.15 K (vibrations below 60 cm^-1 counted as 60): 396.7 J/(mol K)
Rotational constants (GHz): 4.169, 0.752, 0.725

O[C@H](S)Cc1ccc(Cl)cc1, C8H9ClOS

20
O[C@H](S)Cc1ccc(Cl)cc1 C8H9ClOS
C -1.6235 -0.5372 -0.0862
H -2.4360 0.1872 -0.0032
H 1.5328 2.8864 0.3505
C -1.5709 -1.2834 1.2440
C 1.6995 0.2390 -1.7601
C 0.0382 1.3453 0.1793
H -0.6021 1.7727 0.9374
H -1.8904 -1.2520 -0.8634
H -1.2315 -0.7776 3.0788
H 0.2166 -1.2945 -1.9248
Cl 3.5548 2.1842 -1.5101
O -1.4647 -0.3198 2.2676
H -2.4911 -1.8645 1.3542
C 1.2355 1.9722 -0.1415
H 2.3488 -0.1802 -2.5142
H 0.7427 -1.7248 1.0391
C 0.4989 -0.3774 -1.4245
C -0.3447 0.1614 -0.4540
S -0.2711 -2.5468 1.3402
C 2.0580 1.4100 -1.1091

Vibrational wavenumbers, cm⁻¹: 42, 55, 94, 150, 228, 277, 287, 321, 334, 373, 398, 412, 420, 489, 582, 635, 643, 687, 742, 811, 844, 849, 895, 960, 983, 985, 986, 1038, 1083, 1120, 1125, 1199, 1216, 1230, 1244, 1312, 1335, 1350, 1372, 1397, 1440, 1480, 1532, 1620, 1647, 2692, 3025, 3052, 3110, 3181, 3200, 3212, 3215, 3829
Zero-point energy: 95.4 kcal/mol
Entropy at 298.15 K (vibrations below 60 cm^-1 counted as 60): 434.2 J/(mol K)
Rotational constants (GHz): 1.863, 0.392, 0.371

O[C@H]([SiH3])CCl, C2H7ClOSi

12
O[C@H]([SiH3])CCl C2H7ClOSi
H 1.3316 1.8071 0.1566
H -0.9269 1.1824 0.1614
Si -0.5107 -1.0229 1.2013
H -1.7463 -1.6379 0.6751
Cl 0.5648 1.5461 -2.2843
C 0.1556 0.0921 -1.3087
H 0.5911 -1.9997 1.1304
H -0.7288 -0.3474 -1.7621
H 1.0029 -0.5817 -1.4029
C -0.0847 0.4803 0.1310
H -0.7216 -0.5831 2.5894
O 1.0731 1.0647 0.7128

Vibrational wavenumbers, cm⁻¹: 110, 126, 165, 229, 309, 384, 428, 602, 629, 719, 794, 880, 934, 960, 961, 1030, 1111, 1175, 1229, 1278, 1355, 1393, 1475, 2251, 2266, 2283, 2996, 3087, 3156, 3777
Zero-point energy: 54.5 kcal/mol
Entropy at 298.15 K (vibrations below 60 cm^-1 counted as 60): 350.1 J/(mol K)
Rotational constants (GHz): 7.391, 1.431, 1.258

OC[C@H](O)C1CCC1, C6H12O2

20
OC[C@H](O)C1CCC1 C6H12O2
H -1.1951 -0.2276 1.8351
H -1.5380 0.1509 -3.1619
O -1.6190 1.0714 -1.0794
H 0.7760 -0.9693 -2.0602
C 0.0567 -0.1566 -2.1466
H 1.6941 0.5137 2.5337
H -0.5956 1.4217 2.1208
H 0.7969 1.2703 0.0632
H -1.2212 -0.9067 -0.6120
C -0.6811 0.0207 -0.8391
H 0.7716 -1.7323 0.6628
H -2.1876 1.1540 -0.3119
H 2.2287 -0.7452 0.4378
H 0.6013 0.7681 -2.3661
H 0.8620 -0.9669 3.0402
C -0.3378 0.4405 1.7289
O -0.8220 -0.4890 -3.2011
C 0.2483 0.3563 0.2993
C 0.9542 -0.2311 2.2454
C 1.2075 -0.7431 0.8112

Vibrational wavenumbers, cm⁻¹: 81, 106, 133, 164, 244, 275, 331, 390, 434, 442, 535, 658, 789, 806, 890, 911, 940, 963, 991, 1018, 1057, 1089, 1111, 1133, 1189, 1199, 1208, 1240, 1261, 1264, 1272, 1290, 1295, 1314, 1370, 1411, 1414, 1458, 1483, 1491, 1506, 1518, 2996, 3012, 3042, 3052, 3062, 3070, 3106, 3114, 3119, 3134, 3818, 3849
Zero-point energy: 111.6 kcal/mol
Entropy at 298.15 K (vibrations below 60 cm^-1 counted as 60): 382.2 J/(mol K)
Rotational constants (GHz): 4.398, 1.162, 0.975